Torsional profiles (calculated, isolated molecules, the rest relaxed at each angle, atoms numbered as in the SMILES, hydrogens last, ±0.1 kcal/mol)

N#CCCC1CC1

C2-C3-C4-C5 angle (degrees)	relative energy (kcal/mol)
0	4.1
30	2.0
60	0.0
90	1.5
120	3.3
150	1.6
180	0.2
210	1.6
240	3.3
270	1.5
300	0.0
330	2.0

C=C[C@@H]1C(=O)N[C@@H]1C1CCC1

C1-C2-C3-C4 angle (degrees)	relative energy (kcal/mol)
0	0.0
30	1.4
60	3.8
90	4.5
120	3.3
150	2.4
180	1.8
210	0.6
240	0.4
270	1.5
300	1.8
330	0.4

N#C/C=C/CC#N

C3-C4-C5-C6 angle (degrees)	relative energy (kcal/mol)
0	0.0
30	1.2
60	3.1
90	2.4
120	1.4
150	2.0
180	2.9
210	2.0
240	1.4
270	2.4
300	3.1
330	1.2